# Bonds broken and formed, computed (gas phase, 298.15 K, bond dissociation enthalpies in kJ/mol, ±2 kJ/mol)

NCC(CO)CC1CC1 + Cl -> OCCl + NCCCC1CC1: ΔH 38.5 kJ/mol
  broken: C-C in NCC(CO)CC1CC1 371.2, Cl-H in Cl 431.1
  formed: C-Cl in OCCl 348.1, C-H in NCCCC1CC1 415.7